# Reaction energies (computed, gas phase, 298.15 K, ±0.9 kcal/mol)

{"reaction": "CC#CC(O)(O)Cc1ccc(C(F)(F)F)cc1 + ClCl → CC#CC(O)(O)Cc1ccc(C(F)(F)F)cc1Cl + Cl", "type": "chlorination of the aromatic ring", "reaction_enthalpy_kcal_per_mol": -28.4}
{"reaction": "CC#CC(O)(O)Cc1ccc(C(F)(F)F)cc1 + ClCl → OC(O)(C#CCCl)Cc1ccc(C(F)(F)F)cc1 + Cl", "type": "chlorination of a saturated carbon", "reaction_enthalpy_kcal_per_mol": -23.4}
{"reaction": "CC#CC(O)(O)Cc1ccc(C(F)(F)F)cc1 + C → CC#CC(O)(O)Cc1ccc(C)cc1 + FC(F)F", "type": "exchange of groups with methane", "reaction_enthalpy_kcal_per_mol": 5.4}
{"reaction": "CC#CC(O)(O)Cc1ccc(C(F)(F)F)cc1 → CC#CC(O)=Cc1ccc(C(F)(F)F)cc1 + O", "type": "loss of water", "reaction_enthalpy_kcal_per_mol": 8.9}